Geometry, calculated (isolated molecules, Å, at the energy minimum)

26
C11H10N4O
H -1.37 3.55 2.46
C 1.15 1.65 -2.51
H 1.55 -0.10 1.60
H -2.26 -3.38 0.62
C -1.31 -1.53 0.06
C 1.17 1.00 -1.35
C -0.01 1.17 0.77
H 0.21 1.87 -3.00
N 0.81 -3.16 -0.74
C -0.08 0.54 -0.63
C -1.39 -2.91 0.20
H 2.12 0.78 -0.86
N -0.83 2.18 1.01
H -0.32 -4.75 -0.11
H -1.51 1.80 -0.83
H 2.07 1.97 -2.98
H -2.14 -0.90 0.35
C 0.88 0.74 1.76
H 1.76 -1.44 -1.33
C -0.16 -0.97 -0.49
C -0.71 2.73 2.23
C -0.30 -3.68 -0.21
C 0.86 -1.83 -0.88
N 0.12 2.36 3.19
N 0.94 1.33 2.94
O -1.24 0.98 -1.28

Structure: C=C[C@@](O)(c1cccnc1)c1cnncn1

41
C17H17F2N3O2
H 0.11 -2.12 3.10
H -0.25 3.93 2.71
C 0.03 -0.68 -0.71
C 0.98 -2.38 2.48
H 1.72 4.00 1.68
H 1.48 -4.12 1.26
N -0.71 -3.41 -0.58
C -0.78 -1.27 -1.68
H 0.70 0.95 -2.92
H 1.38 4.00 -0.70
C 0.12 1.40 -2.11
C -2.00 -3.27 -2.59
H -1.32 2.85 -1.60
F -3.29 -2.85 -2.42
O 1.84 0.78 -0.58
C 1.65 3.12 1.04
C 0.44 -1.49 0.34
N -2.39 1.81 1.55
C 0.60 -3.54 1.56
C -1.63 1.22 0.63
H 2.15 1.67 -0.78
C -0.29 1.54 0.35
O 2.05 3.45 -0.29
H -2.13 0.44 0.07
C -1.11 -2.62 -1.57
H 1.80 -2.61 3.15
H 2.34 -1.19 1.25
H -1.98 -4.35 -2.51
C -0.72 2.39 -2.37
C 0.25 2.57 1.12
F -1.65 -2.90 -3.85
H -0.12 -4.23 1.99
C -0.61 3.13 2.08
H 2.36 2.38 1.39
C 1.29 -1.20 1.54
H -1.16 -0.70 -2.52
C 0.05 -2.83 0.35
H 1.08 -0.23 1.99
N -1.87 2.78 2.29
H -0.85 2.76 -3.38
C 0.43 0.79 -0.76

Structure: C=C[C@@](O)(c1cnncc1CO)c1cc(C(F)F)nc2c1CCC2

44
C15H20N2O7
N -0.93 -0.67 -0.61
H 3.23 -0.45 5.91
H 4.17 -1.83 2.46
H -5.69 -0.68 -3.10
O -3.52 -2.13 -1.10
H -2.24 -0.86 -3.29
O 2.81 1.84 -0.02
N 0.20 1.18 -1.09
H -5.16 -0.26 -0.07
H -1.73 -1.28 -0.57
C -5.04 -0.66 -2.24
H 3.33 1.84 2.54
C 3.95 0.99 2.82
C 2.27 0.80 0.24
H -4.65 1.51 -2.54
O -3.17 0.72 -1.29
C 4.11 0.12 1.56
C 0.94 0.39 -0.24
H -6.47 0.57 -1.05
H 4.73 0.52 5.42
H 0.51 -1.59 0.69
C -4.42 0.69 -1.87
C -2.05 0.97 -2.14
C 3.77 0.10 5.15
O -4.44 -2.76 -3.04
H 2.31 -0.18 3.67
H 5.51 2.12 2.66
H -1.20 0.39 -3.99
O 2.80 -0.16 1.02
H -3.90 -3.53 -2.82
C -4.26 -1.88 -2.03
C -0.91 0.51 -1.29
H 5.74 -1.03 2.31
O 5.22 1.43 3.25
H -2.95 0.58 -4.06
C -2.13 0.21 -3.45
O -1.93 2.32 -2.43
H -1.25 2.69 -1.86
C 3.27 0.25 3.93
H 4.96 -1.72 0.87
C 0.25 -0.75 0.07
C 4.79 -1.20 1.81
H 4.66 0.71 0.82
C -5.49 0.13 -1.02

Structure: C=C[C@@H](O)[C@@H](C)OC(=O)c1c[nH]c([C@](C)(O)O[C@@H]2C[C@@H]2C(=O)O)n1

44
C15H20N2O7
N -0.86 -1.07 -0.40
O 0.70 1.15 -1.27
O 1.07 -1.77 -2.62
H 0.42 4.44 1.98
C 0.86 5.88 0.47
C 1.10 -3.36 -0.83
O -0.96 -4.20 0.33
C -0.02 -4.36 -0.70
O -1.13 4.65 0.62
O -2.97 -3.55 1.05
H -3.47 -2.77 -1.38
O 0.11 2.26 0.61
C -0.67 0.08 0.33
H 0.67 6.16 -0.56
N -1.83 -1.27 1.57
H -0.41 -4.78 -1.61
H 1.77 6.39 2.30
H 2.47 3.08 1.59
H -1.48 3.76 0.72
C -2.57 -3.38 -1.33
H 1.10 -2.56 -0.11
C -1.27 -0.03 1.56
H 0.54 -1.34 -1.93
H -1.34 0.66 2.38
C 1.59 6.66 1.26
C 0.12 1.19 -0.22
H -1.86 -3.02 -2.07
H -2.83 -4.42 -1.53
H 2.02 7.58 0.91
H 1.88 -5.42 -0.99
H -3.03 -4.51 1.10
H 2.93 4.05 0.18
H -2.38 -1.70 2.29
C -2.00 -3.27 0.07
H 2.72 2.30 0.01
H 1.58 -4.83 0.73
C 0.89 3.40 0.17
O 1.97 -3.76 -3.01
C 2.34 3.19 0.51
C -1.56 -1.86 0.37
C 1.36 -4.75 -0.32
C 1.44 -3.00 -2.24
H 0.74 3.52 -0.90
C 0.25 4.58 0.90

Structure: C=C[C@@H](O)[C@@H](C)OC(=O)c1c[nH]c([C@](C)(O)O[C@@H]2C[C@H]2C(=O)O)n1

34
C10H12FN7O4
N -1.89 -0.01 -4.68
H -1.01 -1.83 2.46
C -1.24 -0.09 -2.56
H -0.07 2.54 2.86
N -2.41 0.48 -2.54
F 2.49 1.54 2.21
N 0.76 1.48 0.66
H 1.64 -1.11 0.00
H 0.40 -0.97 -5.34
C -0.10 -1.98 1.89
H 0.24 1.03 3.76
N 0.19 -1.07 -4.36
O -2.82 0.54 -3.81
H -1.35 1.80 3.83
H -1.75 0.84 -0.19
C 0.75 -0.76 1.68
H 1.13 -3.35 0.87
N 1.44 3.05 -0.61
H -0.42 -4.04 1.61
C 1.93 1.97 1.13
C -0.50 1.59 3.19
O -1.02 0.86 2.09
O 1.91 -0.98 0.93
C -0.12 0.40 1.12
C -0.43 -0.33 -1.36
H 0.98 -1.07 -3.73
H 1.11 -0.43 2.66
H -1.64 -0.84 0.29
O 0.67 -0.84 -1.49
C 0.22 -3.19 1.43
N 0.49 2.20 -0.46
C -0.91 -0.41 -3.91
N 2.37 2.93 0.38
C -1.05 0.03 -0.04

Structure: C=C[C@@H](O)[C@@](CC(=O)c1nonc1N)(OC)n1nnnc1F

41
C15H20N2O4
H -0.79 2.83 1.13
H -0.29 0.73 -0.43
C -3.40 -0.31 -0.44
H 2.06 0.87 -1.39
H -1.11 -0.66 4.16
C 0.80 3.06 -0.95
H 1.43 -1.81 1.43
C -1.16 -0.89 3.09
H 1.18 0.47 2.22
H -2.88 0.19 -1.25
C 1.38 -1.11 -1.30
H 2.81 3.63 -1.18
H 1.65 4.18 -2.51
C 1.80 3.65 -1.58
H -4.25 0.28 -0.13
H -0.21 3.09 -1.36
N 0.24 -1.12 -2.00
C 1.89 -3.27 -1.80
O -0.08 -1.77 2.79
C -0.96 0.38 2.24
C 1.75 0.17 -0.61
H -0.20 -1.80 0.72
C 0.72 -3.39 -2.54
C 0.93 2.32 0.36
H 2.62 -0.01 0.02
N 2.23 -2.14 -1.18
C -2.03 0.62 1.21
C 0.61 0.82 0.18
O -2.39 1.72 0.85
H -1.00 -2.26 -3.18
C 0.40 0.13 1.53
O -2.50 -0.50 0.67
C 0.43 -1.40 1.52
H 0.45 -4.31 -3.04
H 1.96 2.41 0.71
H -3.70 -1.31 -0.74
H -0.91 1.28 2.85
H 2.57 -4.10 -1.70
O 0.14 2.95 1.36
C -0.08 -2.26 -2.61
H -2.11 -1.37 2.88

Structure: C=C[C@@H](O)[C@@H](Cc1ncccn1)[C@@H]1COC[C@@H]1C(=O)OC